# Calculated conformers (gas phase, atoms numbered as in the SMILES, hydrogens last, machine-learned potential, ±0.4 kJ/mol)

## C#Cc1cn(CC[C@@]23CCCC[C@H]2OCOCCC3)c([N+](=O)[O-])n1

conformer  shape                                                                                                                                     relative energy (kJ/mol)
1          C4-N5-C6-C7 55°; N5-C6-C7-C8 92°; C6-C7-C8-C9 -173°; N5-C20-N21-O22 154°; C7 on C8 axial; C19 on C8 equatorial; O14 on C13 equatorial     0.00
2          C4-N5-C6-C7 111°; N5-C6-C7-C8 -68°; C6-C7-C8-C9 -167°; N5-C20-N21-O22 -15°; C7 on C8 axial; C19 on C8 equatorial; O14 on C13 equatorial   0.31
3          C4-N5-C6-C7 -97°; N5-C6-C7-C8 -174°; C6-C7-C8-C9 -170°; N5-C20-N21-O22 176°; C7 on C8 axial; C19 on C8 equatorial; O14 on C13 equatorial  1.17
4          C4-N5-C6-C7 94°; N5-C6-C7-C8 177°; C6-C7-C8-C9 62°; N5-C20-N21-O22 -175°; C7 on C8 axial; C19 on C8 equatorial; O14 on C13 equatorial     4.75
5          C4-N5-C6-C7 -111°; N5-C6-C7-C8 59°; C6-C7-C8-C9 49°; N5-C20-N21-O22 -161°; C7 on C8 axial; C19 on C8 equatorial; O14 on C13 equatorial    8.72

## C#Cc1cn(CCCS(=O)(=O)c2cncc(/C=N/O)c2)nn1

conformer  shape                                                                                          relative energy (kJ/mol)
1          C4-N5-C6-C7 106°; N5-C6-C7-C8 -53°; C6-C7-C8-S9 -70°; C7-C8-S9-O10 69°; C8-S9-C12-C13 -85°     0.00
2          C4-N5-C6-C7 -104°; N5-C6-C7-C8 54°; C6-C7-C8-S9 67°; C7-C8-S9-O10 174°; C8-S9-C12-C13 81°      1.51
3          C4-N5-C6-C7 105°; N5-C6-C7-C8 -54°; C6-C7-C8-S9 -68°; C7-C8-S9-O10 -175°; C8-S9-C12-C13 97°    1.54
4          C4-N5-C6-C7 -128°; N5-C6-C7-C8 102°; C6-C7-C8-S9 -64°; C7-C8-S9-O10 -174°; C8-S9-C12-C13 -77°  2.14
5          C4-N5-C6-C7 105°; N5-C6-C7-C8 -54°; C6-C7-C8-S9 -67°; C7-C8-S9-O10 53°; C8-S9-C12-C13 96°      3.18

## C#Cc1cnc([C@@](O)(Br)NN)c(F)c1Cl

conformer  shape                                                                                                        relative energy (kJ/mol)
1          N5-C6-C7-O8 -12°; C6-C7-O8-H18 21°; C6-C7-N10-N11 -178°; C7-N10-N11-H20 43°; hydrogen bond O8-H···N5 1.98 Å  0.00
2          N5-C6-C7-O8 152°; C6-C7-O8-H18 -165°; C6-C7-N10-N11 -178°; C7-N10-N11-H20 -155°                              5.15
3          N5-C6-C7-O8 -12°; C6-C7-O8-H18 17°; C6-C7-N10-N11 64°; C7-N10-N11-H20 -159°; hydrogen bond O8-H···N5 1.93 Å  16.75
4          N5-C6-C7-O8 -9°; C6-C7-O8-H18 17°; C6-C7-N10-N11 73°; C7-N10-N11-H20 32°; hydrogen bond O8-H···N5 1.94 Å     17.35